## Computed bond lengths and angles (gas phase, atoms numbered as in the SMILES, hydrogens last)

### N#CC/C=C(/O)C[N+](=O)[O-]

| bond | length (Å) |
| --- | --- |
| N1#C2 | 1.156 |
| C2-C3 | 1.468 |
| C3-C4 | 1.502 |
| C4=C5 | 1.335 |
| C5-O6 | 1.358 |
| C5-C7 | 1.498 |
| C7-N8 | 1.501 |
| N8=O9 | 1.228 |
| N8-O10 | 1.214 |
| C3-H11 | 1.088 |
| C3-H12 | 1.090 |
| C4-H13 | 1.082 |
| O6-H14 | 0.966 |
| C7-H15 | 1.081 |
| C7-H16 | 1.089 |

| angle | value (degrees) |
| --- | --- |
| N1-C2-C3 | 179.2 |
| C2-C3-C4 | 112.2 |
| C3-C4-C5 | 126.1 |
| C4-C5-O6 | 119.5 |
| C4-C5-C7 | 124.6 |
| O6-C5-C7 | 115.7 |
| C5-C7-N8 | 110.4 |
| C7-N8-O9 | 116.3 |
| C7-N8-O10 | 118.3 |
| O9-N8-O10 | 125.4 |

### N#CC/C=C(\O)C[N+](=O)[O-]

| bond | length (Å) |
| --- | --- |
| N1#C2 | 1.156 |
| C2-C3 | 1.466 |
| C3-C4 | 1.501 |
| C4=C5 | 1.334 |
| C5-O6 | 1.356 |
| C5-C7 | 1.497 |
| C7-N8 | 1.501 |
| N8=O9 | 1.230 |
| N8-O10 | 1.212 |
| C3-H11 | 1.088 |
| C3-H12 | 1.091 |
| C4-H13 | 1.080 |
| O6-H14 | 0.967 |
| C7-H15 | 1.082 |
| C7-H16 | 1.089 |

| angle | value (degrees) |
| --- | --- |
| N1-C2-C3 | 178.7 |
| C2-C3-C4 | 111.4 |
| C3-C4-C5 | 122.6 |
| C4-C5-O6 | 121.6 |
| C4-C5-C7 | 121.2 |
| O6-C5-C7 | 117.1 |
| C5-C7-N8 | 111.0 |
| C7-N8-O9 | 116.2 |
| C7-N8-O10 | 118.5 |
| O9-N8-O10 | 125.2 |

### N#CCC/C(O)=C/F

| bond | length (Å) |
| --- | --- |
| N1#C2 | 1.156 |
| C2-C3 | 1.463 |
| C3-C4 | 1.535 |
| C4-C5 | 1.487 |
| C5-O6 | 1.362 |
| C5=C7 | 1.329 |
| C7-F8 | 1.353 |
| C3-H9 | 1.089 |
| C3-H10 | 1.089 |
| C4-H11 | 1.091 |
| C4-H12 | 1.088 |
| O6-H13 | 0.963 |
| C7-H14 | 1.075 |

| angle | value (degrees) |
| --- | --- |
| N1-C2-C3 | 178.3 |
| C2-C3-C4 | 111.6 |
| C3-C4-C5 | 112.0 |
| C4-C5-O6 | 113.4 |
| C4-C5-C7 | 123.7 |
| O6-C5-C7 | 122.9 |
| C5-C7-F8 | 118.9 |

### N#CCC/C(O)=C/c1cccs1

| bond | length (Å) |
| --- | --- |
| N1#C2 | 1.156 |
| C2-C3 | 1.463 |
| C3-C4 | 1.535 |
| C4-C5 | 1.491 |
| C5-O6 | 1.360 |
| C5=C7 | 1.342 |
| C7-C8 | 1.459 |
| C8:C9 | 1.376 |
| C9:C10 | 1.421 |
| C10:C11 | 1.365 |
| C11:S12 | 1.711 |
| S12:C8 | 1.723 |
| C3-H13 | 1.089 |
| C3-H14 | 1.089 |
| C4-H15 | 1.088 |
| C4-H16 | 1.091 |
| O6-H17 | 0.965 |
| C7-H18 | 1.080 |
| C9-H19 | 1.081 |
| C10-H20 | 1.079 |
| C11-H21 | 1.076 |

| angle | value (degrees) |
| --- | --- |
| N1-C2-C3 | 178.7 |
| C2-C3-C4 | 111.6 |
| C3-C4-C5 | 111.8 |
| C4-C5-O6 | 111.4 |
| C4-C5-C7 | 124.2 |
| O6-C5-C7 | 124.3 |
| C5-C7-C8 | 123.5 |
| C7-C8-C9 | 129.4 |
| C7-C8-S12 | 120.3 |
| C9-C8-S12 | 110.3 |
| C8-C9-C10 | 113.1 |
| C9-C10-C11 | 112.4 |
| C10-C11-S12 | 111.6 |
| C11-S12-C8 | 92.5 |